Geometry, computed (isolated molecules, Å, at the energy minimum):

34
C13H17NOSSi
H 4.5857 -0.5705 0.4569
C 1.5912 -0.6343 -2.1805
H 1.7348 -1.7042 -2.3401
H 4.0532 -1.9412 -0.5144
H -2.5503 0.0141 -2.3742
H 4.6658 -0.4858 -1.3013
C -2.4686 1.2580 3.7175
C -2.4755 -0.7767 -1.6317
H 1.3786 2.1233 -0.5199
H 2.1145 -0.0760 -2.9584
N -2.4505 1.6641 4.8021
H 3.0116 2.1437 -1.1816
H -2.0357 2.6570 1.4921
H 2.7732 2.0427 0.5644
C 1.3079 -0.8444 0.8781
H -2.9641 -2.1269 0.6644
C -2.5136 -0.2294 -0.2354
C -2.7676 -1.0781 0.8441
C -2.2540 1.1194 0.0062
Si 2.3473 -0.1426 -0.5003
C 2.3825 1.7152 -0.4004
C -2.2407 1.6131 1.3040
H -2.9538 -1.2546 2.9767
O -0.2777 0.8477 -2.3544
H -3.2696 -1.5024 -1.7974
S -0.9310 -1.6741 -1.9481
C 0.1479 -0.2764 -2.2167
H 0.3064 -0.4097 0.8835
C 4.0715 -0.8519 -0.4631
H 1.1993 -1.9262 0.7931
C -2.7580 -0.5969 2.1426
H 1.7705 -0.6260 1.8425
C -2.4890 0.7545 2.3747
H -2.0420 1.7756 -0.8252

Structure: C[Si](C)(C)CC(=O)SCc1ccc(C#N)cc1